Relaxed molecules, calculated positions (pm). Atoms in the order of the SMILES, hydrogens last

C#C/C(=C/C(=O)OC)C1CC1:

atom	x (pm)	y (pm)	z (pm)
C1	-231.8	-260.1	-45.8
C2	-151.4	-171.3	-30.6
C3	-52.8	-68.6	-13.4
C4	-96.8	54.3	21.7
C5	-11.6	172.3	44.0
O6	108.7	179.9	34.5
O7	-88.6	277.4	78.3
C8	-16.0	398.2	102.4
C9	88.0	-106.6	-35.5
C10	134.2	-245.1	4.2
C11	121.1	-210.6	-140.2
H12	-303.9	-336.9	-58.9
H13	-202.6	70.3	35.1
H14	-90.5	472.0	129.5
H15	37.6	428.6	12.8
H16	55.5	384.0	183.2
H17	158.4	-26.3	-22.6
H18	233.0	-252.1	47.1
H19	60.2	-311.5	46.2
H20	210.8	-193.6	-197.8
H21	38.4	-254.0	-194.3

C=CCC/C(=N/C)N(C)C:

atom	x (pm)	y (pm)	z (pm)
C1	-428.0	-30.2	-7.3
C2	-321.1	19.2	54.9
C3	-188.3	-49.4	62.6
C4	-80.2	32.5	-6.9
C5	57.4	-29.3	-0.1
N6	70.8	-142.6	56.8
C7	199.3	-209.6	55.1
N8	164.4	43.6	-57.8
C9	264.3	90.5	37.0
C10	130.8	147.5	-153.4
H11	-521.6	23.6	-10.6
H12	-424.2	-126.7	-56.4
H13	-328.6	116.2	103.0
H14	-194.1	-148.2	17.2
H15	-159.3	-64.8	166.5
H16	-108.2	47.2	-111.4
H17	-75.3	133.0	36.6
H18	251.8	-193.9	149.5
H19	181.3	-316.6	46.4
H20	263.9	-176.6	-26.7
H21	354.8	118.2	-16.9
H22	289.3	12.9	108.4
H23	229.0	178.4	92.5
H24	64.7	108.8	-230.6
H25	84.0	235.4	-107.3
H26	222.9	180.0	-201.6

O=[N+]([O-])CO/C=C\CCl:

atom	x (pm)	y (pm)	z (pm)
O1	-165.5	-195.8	-31.5
N2	-93.1	-239.0	55.8
O3	-94.8	-351.2	103.5
C4	14.4	-147.9	113.2
O5	3.0	-19.2	67.7
C6	51.7	3.8	-58.6
C7	45.5	124.4	-114.1
C8	-14.9	242.6	-47.8
Cl9	112.0	362.9	-5.5
H10	-1.3	-149.6	220.5
H11	108.3	-196.1	86.7
H12	95.1	-81.8	-108.7
H13	88.2	136.5	-212.5
H14	-64.9	216.0	44.6
H15	-84.0	294.5	-113.5

C=CCCC(=O)N(C)Cc1ccc(F)cc1:

atom	x (pm)	y (pm)	z (pm)
C1	102.3	520.1	76.1
C2	68.1	394.4	104.7
C3	-65.9	335.0	74.3
C4	-57.1	222.1	-28.0
C5	14.2	100.2	28.3
O6	34.7	88.8	148.5
N7	53.6	4.7	-60.1
C8	22.4	4.0	-201.5
C9	126.3	-111.3	-10.5
C10	37.5	-232.0	6.2
C11	-64.2	-230.0	102.1
C12	-148.5	-338.9	118.2
C13	-129.8	-449.8	37.2
F14	-211.1	-555.7	52.6
C15	-30.4	-455.5	-58.5
C16	53.2	-344.9	-73.3
H17	200.6	558.3	99.2
H18	32.1	588.2	29.6
H19	139.9	328.5	152.0
H20	-109.9	295.3	165.9
H21	-132.1	412.6	35.7
H22	-6.2	257.5	-117.8
H23	-157.5	191.4	-58.3
H24	-56.8	74.3	-224.5
H25	110.3	28.7	-261.5
H26	-12.1	-95.5	-229.8
H27	206.6	-133.8	-81.1
H28	170.3	-83.1	84.7
H29	-76.0	-142.3	164.5
H30	-227.3	-339.5	192.0
H31	-19.3	-543.9	-119.3
H32	132.0	-347.7	-147.5